Conformers (computed, isolated molecules, atoms numbered as in the SMILES, hydrogens last, ±0.1 kcal/mol)

CS(=O)(=O)c1cc(C2CC2)on1

conformer,shape,relative energy (kcal/mol)
1,C1-S2-C5-C6 175°; C6-C7-C8-C9 143°,0.00
2,C1-S2-C5-C6 -180°; C6-C7-C8-C9 53°,0.78

C[C@@H](c1cccnn1)c1cccs1

conformer,shape,relative energy (kcal/mol)
1,C1-C2-C3-C4 85°; C1-C2-C9-C10 -10°,0.00
2,C1-C2-C3-C4 -157°; C1-C2-C9-C10 -68°,0.99